## Calculated enthalpies of homolysis (isolated molecules, 298.15 K, ±2 kJ/mol)

### C#Cc1coc(NC(C)=O)n1

bond: radicals formed | enthalpy of homolysis (kJ/mol)
C-C: [C]#C + CC(=O)Nc1n[c]co1 | 607.6
C-N: C#Cc1co[c]n1 + CC([NH])=O | 495.6
C-N: C#Cc1coc([NH])n1 + acetyl radical, C[C]=O | 329.0
C-C: C#Cc1coc(N[C]=O)n1 + methyl radical, [CH3] | 379.1
C-H: [C]#Cc1coc(NC(C)=O)n1 + hydrogen atom, [H] | 543.3
C-H: C#Cc1[c]oc(NC(C)=O)n1 + hydrogen atom, [H] | 514.4
N-H: C#Cc1coc([N]C(C)=O)n1 + hydrogen atom, [H] | 401.4
C-H: C#Cc1coc(NC([CH2])=O)n1 + hydrogen atom, [H] | 409.8

### Cc1ccc(CCCO)cc1

C-C: methyl radical, [CH3] + OCCCc1cc[c]cc1 | 431.6
C-C: Cc1cc[c]cc1 + [CH2]CCO | 433.5
C-C: [CH2]c1ccc(C)cc1 + [CH2]CO | 325.6
C-C: [CH2]Cc1ccc(C)cc1 + [CH2]O | 365.8
C-O: [CH2]CCc1ccc(C)cc1 + hydroxyl radical, [OH] | 396.4
C-H: [CH2]c1ccc(CCCO)cc1 + hydrogen atom, [H] | 374.5
C-H: Cc1[c]cc(CCCO)cc1 + hydrogen atom, [H] | 469.7
C-H: Cc1c[c]c(CCCO)cc1 + hydrogen atom, [H] | 469.3
C-H: Cc1ccc([CH]CCO)cc1 + hydrogen atom, [H] | 365.1
C-H: Cc1ccc(C[CH]CO)cc1 + hydrogen atom, [H] | 417.0
C-H: Cc1ccc(CC[CH]O)cc1 + hydrogen atom, [H] | 395.7
O-H: Cc1ccc(CCC[O])cc1 + hydrogen atom, [H] | 438.5